Electron affinities of radicals, computed (gas phase, 298.15 K, ±0.5 kcal/mol)

radical: anion, electron affinity (kcal/mol)
O=C1C[C]1C1CCC1: O=C1C[C-]1C1CCC1, 42.9